Reaction enthalpies from bond strengths (computed, gas phase, 298.15 K, bond dissociation enthalpies in kJ/mol, machine-learned potential, ±1.9 kJ/mol)

C=CCC(C)CF + methane, C -> 1-butene, C=CCC + CCCF: ΔH 18 kJ/mol
  broken: C-C in C=CCC(C)CF 311, C-H in methane, C 438
  formed: C-C in 1-butene, C=CCC 314, C-H in CCCF 417